Reaction enthalpies from bond strengths (computed, gas phase, 298.15 K, bond dissociation enthalpies in kcal/mol, ±0.5 kcal/mol):

CSc1cncnc1 + chloromethane (CCl) → methane (C) + CSc1cncnc1Cl
Broken: H-C in CSc1cncnc1 105.7, C-Cl in chloromethane (CCl) 83.6
Formed: H-C in methane (C) 104.7, C-Cl in CSc1cncnc1Cl 90.3
ΔH = 189.3 - 195.0 = -5.7 kcal/mol